**Calculated conformers (gas phase, atoms numbered as in the SMILES, hydrogens last, ±0.4 kJ/mol)**

NC(=O)N1CC[C@@H](C2CC2)CC1=O

conformer: shape | ΔE (kJ/mol)
- 1: H14-N1-C2-O3 174°; N1-C2-N4-C5 -178°; C6-C7-C8-C9 -156°; hydrogen bond N1-H···O13 1.81 Å | 0.00
- 2: H14-N1-C2-O3 -179°; N1-C2-N4-C5 -179°; C6-C7-C8-C9 -84°; hydrogen bond N1-H···O13 1.84 Å | 4.34
- 3: H14-N1-C2-O3 178°; N1-C2-N4-C5 -178°; C6-C7-C8-C9 -84°; hydrogen bond N1-H···O13 1.84 Å | 4.48
- 4: H14-N1-C2-O3 -178°; N1-C2-N4-C5 -179°; C6-C7-C8-C9 -82°; hydrogen bond N1-H···O13 1.84 Å | 4.68
- 5: H14-N1-C2-O3 4°; N1-C2-N4-C5 -179°; C6-C7-C8-C9 74°; hydrogen bond N1-H···O13 1.81 Å | 6.49

C[Si](C)(C)c1ccc2c(c1)CCCCC2

conformer: shape; ΔE (kJ/mol)
- 1: C1-Si2-C5-C6 -1°; 0.00
- 2: C1-Si2-C5-C6 -2°; 11.79
- 3: C1-Si2-C5-C6 -1°; 14.87

N#CCCO[SiH2]c1ccc(C#N)cc1

conformer: shape | ΔE (kJ/mol)
- 1: C2-C3-C4-O5 64°; C3-C4-O5-Si6 -152°; C4-O5-Si6-C7 55°; O5-Si6-C7-C8 -135° | 0.00
- 2: C2-C3-C4-O5 62°; C3-C4-O5-Si6 -134°; C4-O5-Si6-C7 143°; O5-Si6-C7-C8 124° | 1.87
- 3: C2-C3-C4-O5 -67°; C3-C4-O5-Si6 95°; C4-O5-Si6-C7 26°; O5-Si6-C7-C8 -100° | 2.18
- 4: C2-C3-C4-O5 179°; C3-C4-O5-Si6 175°; C4-O5-Si6-C7 56°; O5-Si6-C7-C8 61° | 6.15
- 5: C2-C3-C4-O5 -180°; C3-C4-O5-Si6 -166°; C4-O5-Si6-C7 -59°; O5-Si6-C7-C8 -67° | 6.37

CS[C@@H]1C[C@@](SC)(P(C)C)[C@@H]2CO[C@H]21

- 1: C1-S2-C3-C4 177°; C4-C5-S6-C7 -175°; C4-C5-P8-C9 53° | 0.00
- 2: C1-S2-C3-C4 177°; C4-C5-S6-C7 56°; C4-C5-P8-C9 160° | 0.03
- 3: C1-S2-C3-C4 176°; C4-C5-S6-C7 32°; C4-C5-P8-C9 176° | 4.03
- 4: C1-S2-C3-C4 71°; C4-C5-S6-C7 -175°; C4-C5-P8-C9 54° | 5.22

CS[C@@H]1C[C@@](SC)(P(C)C)[C@H]2CO[C@@H]12

- 1: C1-S2-C3-C4 -159°; C4-C5-S6-C7 40°; C4-C5-P8-C9 172° | 0.00
- 2: C1-S2-C3-C4 -145°; C4-C5-S6-C7 52°; C4-C5-P8-C9 56° | 6.26
- 3: C1-S2-C3-C4 -45°; C4-C5-S6-C7 -113°; C4-C5-P8-C9 -178° | 9.74
- 4: C1-S2-C3-C4 -157°; C4-C5-S6-C7 -164°; C4-C5-P8-C9 58° | 10.13
- 5: C1-S2-C3-C4 -177°; C4-C5-S6-C7 -61°; C4-C5-P8-C9 179° | 13.29

CS[C@@H]1C[C@](SC)(P(C)C)[C@@H]2CO[C@@H]21

- 1: C1-S2-C3-C4 52°; C4-C5-S6-C7 -36°; C4-C5-P8-C9 84° | 0.00
- 2: C1-S2-C3-C4 172°; C4-C5-S6-C7 -34°; C4-C5-P8-C9 81° | 2.96
- 3: C1-S2-C3-C4 -80°; C4-C5-S6-C7 -35°; C4-C5-P8-C9 -176° | 3.18
- 4: C1-S2-C3-C4 51°; C4-C5-S6-C7 145°; C4-C5-P8-C9 165° | 4.70
- 5: C1-S2-C3-C4 173°; C4-C5-S6-C7 147°; C4-C5-P8-C9 164° | 7.45